# Geometry and vibrations of O=C(/C=C/Br)Cc1ccccc1, C10H9BrO (computed, isolated molecules, Å, at the energy minimum)

21
O=C(/C=C/Br)Cc1ccccc1 C10H9BrO
O -1.685 -2.002 1.553
C -0.966 -1.026 1.491
C 0.439 -1.039 1.984
C 0.917 -2.133 2.573
Br 2.659 -2.246 3.247
C -1.439 0.282 0.888
C -0.644 0.607 -0.353
C 0.256 1.670 -0.379
C 1.004 1.938 -1.522
C 0.857 1.142 -2.651
C -0.040 0.077 -2.633
C -0.783 -0.189 -1.491
H 1.045 -0.153 1.858
H 0.325 -3.027 2.700
H -2.498 0.177 0.664
H -1.310 1.076 1.626
H 0.369 2.296 0.497
H 1.696 2.767 -1.529
H 1.435 1.349 -3.540
H -0.159 -0.545 -3.509
H -1.477 -1.020 -1.476

Harmonic vibrations (cm^-1): 20, 31, 54, 106, 130, 162, 215, 274, 316, 397, 410, 471, 519, 586, 628, 674, 713, 748, 789, 807, 860, 861, 895, 933, 951, 968, 990, 1008, 1019, 1050, 1091, 1122, 1174, 1198, 1201, 1223, 1257, 1302, 1322, 1336, 1365, 1474, 1489, 1533, 1630, 1634, 1652, 1750, 3052, 3122, 3170, 3174, 3189, 3196, 3198, 3210, 3222
Zero-point energy: 101.3 kcal/mol
Entropy at 298.15 K (vibrations below 60 cm^-1 counted as 60): 455.8 J/(mol K)
Rotational constants (GHz): 1.119, 0.291, 0.255